## Reaction thermochemistry (calculated, isolated molecules, 298.15 K, ±3 kJ/mol)

reaction: type; reaction enthalpy (kJ/mol)
- acetic acid, CC(=O)O + OCC=CCCl -> CC(=O)OCC=CCCl + water, O: reverse of the hydrolysis of the C(=O)-O bond; -15
- CC(=O)OCC(Br)C(Br)CCl -> CC(=O)OCC=CCCl + bromine, BrBr: reverse of the addition of bromine to the C=C bond; 114
- CC(=O)OC(Cl)C=CCCl + hydrogen chloride, Cl -> CC(=O)OCC=CCCl + chlorine, ClCl: reverse of the chlorination of a saturated carbon; 123
- CC(=O)OCC1CC=CCC1CCl -> CC(=O)OCC=CCCl + 1,3-butadiene, C=CC=C: reverse of the Diels-Alder reaction with 1,3-butadiene; 172
- CCS(C)=O + dimethyl sulfone, CS(C)(=O)=O -> CS(=O)CCS(C)(=O)=O + methane, C: reverse of the exchange of groups with methane; -10
- CS(=O)C(Cl)CS(C)(=O)=O + hydrogen chloride, Cl -> CS(=O)CCS(C)(=O)=O + chlorine, ClCl: reverse of the chlorination of a saturated carbon; 109
- CCS(C)(=O)=O + dimethyl sulfoxide, CS(C)=O -> CS(=O)CCS(C)(=O)=O + methane, C: reverse of the exchange of groups with methane; -10
- CS(=O)CCS(=O)(=O)CCl + hydrogen chloride, Cl -> CS(=O)CCS(C)(=O)=O + chlorine, ClCl: reverse of the chlorination of a saturated carbon; 97